**Computed bonds broken and formed (isolated molecules, 298.15 K, bond dissociation enthalpies in kJ/mol, from a machine-learned potential, ±2 kJ/mol)**

CC(C)(C)c1ccc(C=O)[nH]1 + water, O -> CC(C)(C)c1ccc(O)[nH]1 + formaldehyde, C=O; broken C-C in CC(C)(C)c1ccc(C=O)[nH]1 467.3, O-H in water, O 496.4; formed C-O in CC(C)(C)c1ccc(O)[nH]1 482.4, C-H in formaldehyde, C=O 368.5; ΔH 963.7 - 850.9 = 112.8 kJ/mol

CC(C)(C)CC(O)C[N+](=O)[O-] + hydrogen, [H][H] -> O=[N+]([O-])CCO + neopentane, CC(C)(C)C; broken C-C in CC(C)(C)CC(O)C[N+](=O)[O-] 354.7, H-H in hydrogen, [H][H] 435.4; formed C-H in O=[N+]([O-])CCO 395.3, C-H in neopentane, CC(C)(C)C 428.9; ΔH 790.1 - 824.2 = -34.1 kJ/mol